## Proton affinities, computed (gas phase, 298.15 K, ±2 kJ/mol)

### CC(=O)Oc1ccc(S)cc1

| ion formed | atom | proton affinity (kJ/mol) |
| --- | --- | --- |
| CC(=O)Oc1ccc([SH2+])cc1 | S | 797 |
| CC(=O)[OH+]c1ccc(S)cc1 | O | 758 |

### CC(=O)c1ccc(-c2ccc(F)cc2)cc1

| ion formed | atom | proton affinity (kJ/mol) |
| --- | --- | --- |
| CC(=[OH+])c1ccc(-c2ccc(F)cc2)cc1 | O | 874 |

### CC(=O)c1ccc(C(=O)O)cc1

| ion formed | atom | proton affinity (kJ/mol) |
| --- | --- | --- |
| CC(=[OH+])c1ccc(C(=O)O)cc1 | O | 840 |
| CC(=O)c1ccc(C(O)=[OH+])cc1 | O | 811 |

### CC(=O)c1ccc(C(=O)OO)cc1

| ion formed | atom | proton affinity (kJ/mol) |
| --- | --- | --- |
| CC(=[OH+])c1ccc(C(=O)OO)cc1 | O | 827 |
| CC(=O)c1ccc(C(=[OH+])OO)cc1 | O | 809 |